Geometry, calculated (gas phase, Å, at the energy minimum):

24
C7H12O5
H 0.76 2.47 1.41
C 0.46 -0.92 -1.72
H 0.78 0.62 2.81
H 1.55 -2.14 -0.35
C -1.30 0.83 2.24
O 0.68 -1.76 -2.73
H -0.88 1.56 0.25
C -0.06 0.00 2.50
O 1.77 0.87 0.70
H -0.25 -0.75 3.26
O 0.33 -0.75 1.33
H 0.03 -2.40 -4.53
O -0.45 -0.14 -1.67
C -0.27 -1.65 -3.80
C 1.24 -0.20 0.53
H -1.60 1.26 3.20
H -0.24 -0.66 -4.23
O -0.08 2.86 1.66
C -1.09 1.96 1.25
C 1.52 -1.09 -0.65
H 2.49 -0.82 -1.08
H -1.27 -1.85 -3.43
H -2.10 0.18 1.89
H -2.02 2.54 1.17

Structure: COC(=O)CC(=O)OCCCO

17
C5H7ClO4
O 0.82 1.40 -1.73
Cl -0.71 3.53 -1.95
O -1.02 0.30 -1.00
C 1.10 -0.06 0.09
H -1.71 -2.16 1.98
O 0.46 -2.33 0.49
H -0.28 -2.53 2.96
H 1.41 0.74 0.77
C -0.94 -1.74 2.63
H 0.68 2.40 -3.46
H -1.39 -1.23 3.48
C 0.43 -1.18 0.84
O -0.20 -0.73 1.92
H 1.98 -0.44 -0.43
C 0.02 2.08 -2.66
H -0.79 1.45 -3.01
C 0.15 0.53 -0.91

Structure: COC(=O)CC(=O)OCCl